Reaction thermochemistry (computed, gas phase, 298.15 K, ±0.03 eV)

reaction: type, heat of reaction (eV), ΔG (eV)
Sc1cc(Cl)[nH]n1 + ClCl -> Sc1n[nH]c(Cl)c1Cl + Cl: chlorination of the aromatic ring, -1.092, -1.080
Sc1cc(Cl)[nH]n1 + O[N+](=O)[O-] -> O=[N+]([O-])c1c(S)n[nH]c1Cl + O: nitration of the aromatic ring with nitric acid, -1.071, -0.989
O=C(O)CN1CC1O + ClCl -> O=C(O)C(Cl)N1CC1O + Cl: chlorination of a saturated carbon, -1.263, -1.257
O=C(O)CN1CC1O + CO -> COC(=O)CN1CC1O + O: esterification with methanol, -0.229, -0.171
N#Cc1cccc(NC(=O)CN)c1 + O -> N#Cc1cccc(N)c1 + NCC(=O)O: hydrolysis of the C(=O)-N bond, 0.167, 0.075
N#Cc1cccc(NC(=O)CN)c1 + ClCl -> N#Cc1cc(NC(=O)CN)ccc1Cl + Cl: chlorination of the aromatic ring, -1.174, -1.148
CC(C)CPF + ClCl -> CC(CCl)CPF + Cl: chlorination of a saturated carbon, -1.251, -1.225
CC(C)CPF + C -> CCC + CCPF: exchange of groups with methane, 0.172, 0.094
CSc1cccc2cc(C#N)[nH]c12 + O -> CSc1cccc2cc(C(N)=O)[nH]c12: addition of water to the C≡N bond, -0.943, -0.458
CSc1cccc2cc(C#N)[nH]c12 + ClCl -> CSc1c(Cl)ccc2cc(C#N)[nH]c12 + Cl: chlorination of the aromatic ring, -1.237, -1.206
C#CCC(C=C)OC(=O)CO + Br -> C#CCC(OC(=O)CO)C(C)Br: addition of hydrogen bromide to the C=C bond, -0.839, -0.356
C#CCC(C=C)OC(=O)CO + O -> C#CCC(CCO)OC(=O)CO: addition of water to the C=C bond, -0.422, 0.073
CC(C)CC(=O)C=CO + [H][H] -> CC(C)CC(=O)CCO: hydrogenation of the C=C bond, -0.701, -0.351
CC(C)CC(=O)C=CO + CN -> CN=C(C=CO)CC(C)C + O: imine formation with methylamine, 0.394, 0.423
O=C(OCF)C(O)Br + O -> O=C(O)C(O)Br + OCF: hydrolysis of the C(=O)-O bond, -0.016, -0.063
O=C(OCF)C(O)Br + C -> CC(O)Br + O=COCF: exchange of groups with methane, 0.203, 0.115
Nc1cnc(CO)nc1 + ClCl -> Nc1cnc(CO)nc1Cl + Cl: chlorination of the aromatic ring, -1.395, -1.364
Nc1cnc(CO)nc1 + C -> CO + Cc1ncc(N)cn1: exchange of groups with methane, 0.278, 0.166
C=CC(C=O)OC(=O)CC#CC + O -> CC#CCC(=O)OC(C=O)CCO: addition of water to the C=C bond, -0.548, -0.011
C=CC(C=O)OC(=O)CC#CC + Cl -> CC#CCC(=O)OC(C=O)CCCl: addition of hydrogen chloride to the C=C bond, -0.679, -0.199
C1CC1N1CCN(C2CC2)CC1 + [H][H] -> CCCN1CCN(C2CC2)CC1: opening of the three-membered ring with hydrogen, -1.356, -1.044
C1CC1N1CCN(C2CC2)CC1 + [H][H] -> CC(C)N1CCN(C2CC2)CC1: opening of the three-membered ring with hydrogen, -1.519, -1.195
COC(=O)c1cc(Cl)oc1SC + O -> CO + CSc1oc(Cl)cc1C(=O)O: hydrolysis of the C(=O)-O bond, 0.215, 0.164
COC(=O)c1cc(Cl)oc1SC + ClCl -> COC(=O)c1c(SC)oc(Cl)c1Cl + Cl: chlorination of the aromatic ring, -1.027, -1.001